Calculated positions (Å), a relaxed molecule. Atoms in no particular order

Positions:
C1 2.710 1.495 -1.919
N2 -0.821 -1.019 -0.060
O3 -1.873 -3.038 -0.067
C4 3.642 0.785 -1.165
H5 -2.776 0.786 3.020
H6 3.036 2.285 -2.581
C7 -1.225 -2.198 -0.643
H8 0.621 1.736 -2.406
H9 -3.742 0.020 0.823
H10 1.513 -1.326 0.438
C11 1.852 -0.540 -0.217
C12 -2.746 0.455 0.854
C13 -1.555 -0.499 1.072
O14 -0.749 -2.335 -1.892
H15 -1.845 -1.364 1.661
H16 -2.367 2.274 2.146
H17 -1.032 -3.214 -2.169
C18 -2.290 1.191 2.134
H19 -0.267 1.233 1.316
C20 1.358 1.198 -1.829
C21 -0.884 0.581 1.933
H22 -2.580 1.070 -0.029
H23 3.919 -0.785 0.267
O24 -0.425 -0.023 -0.954
C25 3.206 -0.227 -0.321
C26 0.943 0.182 -0.975
H27 -0.318 0.257 2.803
H28 4.693 1.019 -1.238

Bonds of each atom but hydrogen, with their lengths:
C1: C4 1.393, H6 1.081, C20 1.387
N2: C7 1.376, C13 1.446, O24 1.396
O3: C7 1.207
C4: C1 1.393, C25 1.388, H28 1.079
C7: N2 1.376, O3 1.207, O14 1.344
C11: H10 1.078, C25 1.394, C26 1.386
C12: H9 1.087, C13 1.541, C18 1.545, H22 1.089
C13: N2 1.446, C12 1.541, H15 1.086, C21 1.536
O14: C7 1.344, H17 0.964
C18: H5 1.089, C12 1.545, H16 1.086, C21 1.546
C20: C1 1.387, H8 1.080, C26 1.391
C21: C13 1.536, C18 1.546, H19 1.089, H27 1.087
O24: N2 1.396, C26 1.383
C25: C4 1.388, C11 1.394, H23 1.080
C26: C11 1.386, C20 1.391, O24 1.383

Double bond: O3=C7
Aromatic bonds: C1:C4, C1:C20, C4:C25, C11:C25, C11:C26, C20:C26

SMILES: O=C(O)N(Oc1ccccc1)C1CCC1

Atoms in the order of the SMILES: O3, C7, O14, N2, O24, C26, C11, C25, C4, C1, C20, C13, C21, C18, C12